## Molecules heated until they break, 1.5 ps at each temperature, computed

SMILES                                                                                                first breaks at (K)  bonds broken                        pieces
CC(C)(C#C[SiH2][SiH3])c1cc(C(C)(C)C#C[SiH2][SiH3])c(C(C)(C)C#C[SiH2][SiH3])s1                         3200                 3 Si–H                              C19H31SSi6, H2 (hydrogen) and H
[N-]=[N+]=N/N=N/C12CC(C3COCCOC(C=CC(=O)OO)CO3)(C1)C2                                                  1800                 N=N                                 C14H19N3O6 and N2 (nitrogen)
O=C(c1sc(C(=O)[N+](=O)[O-])c(C(=O)[N+](=O)[O-])c1C(=O)[N+](=O)[O-])[N+](=O)[O-]                       2500                 2 C–N                               C8N3O10S and NO2
CC(C)(C)ON=NN1BN(N=N[SiH3])B(OPPNO)NB1c1ccccc1                                                        3200                 B–N, C–C, N–N, N–O and N–Si         C6H11B3N6O2P2, C3H6O, CH3, H3Si and N2 (nitrogen)
N#CNNC1CCCC(SNO)C1                                                                                    3200                 C–S and N–O                         C7H12N3 and H2NSO
O=C(NS)C(=O)[SiH2]C(=O)C(=O)NS                                                                        3200                 C–C, C–Si and N–S                   C2H4NO2SSi, CHNO, HS and CO (carbon monoxide)
[SiH3]C12CC(C3CCCC(C45CC([SiH3])(C4)C5)C3)(C1)C2                                                      3200                 4 C–C                               C14H23Si and C2H5Si
CC(C)(C(=O)NO)C(C#N)(C(=O)OC1CC1)C(F)(F)S                                                             4000                 4 C–C, 2 C–H, C–N and C–O           C4HF2NOS, C3H5, C2H4 (ethylene), H2NO, 2 CO (carbon monoxide) and 2 H
ON=NC1CCC1N=NO                                                                                        3200                 2 C–C, 2 C–N and 2 N–O              C2H4, C2H2, 2 HO and 2 N2 (nitrogen)
COC(F)(F)OO[Si]1(C(=O)O)O[Si](NO)(SSPC(=O)NC2CC2)O[Si](SSS[SiH3])(C(=O)N[N+](=O)[O-])O1               3200                 C–N, C–P, C–Si, N–N, O–O and 2 S–S  CH4NO7PS3Si3, C3H6N, C2H3F2O2, SiH3S2, CHNO and 2 other small pieces
c1ccc(NNc2ccc3ccc4c(NNc5ccccc5)cc(NNc5ccccc5)c5ccc2c3c45)cc1                                          2500                 2 N–N                               C22H16N4 and 2 C6H6N
CC(C)(N=N[Si]1(C(=O)/N=N/BCl)O[SiH](C(=O)NSC2CC2)O[Si](N=NO)([SiH2]C(=O)O[SiH3])O1)/N=N/[N+](=O)[O-]  1000                 C–N, N–N, N–O and N–Si              C9H20BClN5O8SSi5, NO2 and 2 N2

| SMILES | first breaks at (K) | bonds broken | pieces |
| --- | --- | --- | --- |
| NP/N=N/C12CC(c3ccc4ccc5ccc(CC#CO)c6ccc3c4c56)(C1)C2 | 2500 | N–P | C24H17N2O and PH3N |
| CO[SiH2]C12CC(S(=O)(=O)C34CC([SiH2]OC)(C3)C4)(C1)C2 | 3200 | 4 C–C, 2 C–S and C–Si | C6H11OSi, C5H6, CH5OSi and SO2 (sulfur dioxide) |
| OPC(F)(F)C(C(F)(F)PO)C(F)(F)PO | 3200 | C–C and C–P | C3H3F4OP, CH2F2OP and PH2O |
| CC(C)(NF)[PH]1=N[PH](C(C)(C)NF)=NP(C(C)(C)NF)(C(C)(C)NF)=N1 | 3200 | 2 C–C, C–H, 3 C–P, 3 F–N and N–H | C6H15FN5P3, C2H4FN, C2H3N, 2 CH3 and 2 HF (hydrogen fluoride) |
| C1CC1P1(C2CC2)=N[PH2]=NP(C2CC2)(C2CC2)=N1 | 4000 | 2 C–C, 2 C–H, 3 C–P and 2 P–H | C3H6N3P3, 2 C3H5, C3H4 and 2 H |
| Nc1ccc(/N=N/Nc2cc(N/N=N/c3ccc(N)cc3)c(N/N=N/c3ccc(N)cc3)s2)cc1 | 2500 | 2 C–N and 3 N–N | C6H6N3, 2 C6H6N, C4H4N3S and 2 N2 |
| FBOC(F)(F)c1cc2ccc3c(C(F)(F)OBF)cc(C(F)(F)OBF)c4ccc(c1C(F)(F)OBF)c2c34 | 4000 | 2 B–O and 2 C–F | C20H8B2F8O4 and 2 BHF2 |
| CC(C)(OC#N)[SiH]1O[Si](C(C)(C)OC#N)(C(C)(C)OC#N)O[Si](C(C)(C)OC#N)(C(C)(C)OC#N)O1 | 2500 | C–O | C19H31N4O7Si3 and CNO |